Tautomers (calculated, gas phase, 298.15 K, machine-learned potential, ±0.6 kcal/mol)

{"tautomer_a": "C=CC(CC#N)OCCC=NC(C)=O", "tautomer_b": "C=CC(CC#N)OCC=CNC(C)=O", "delta_h_a_to_b_kcal_per_mol": -8.3, "delta_g_a_to_b_kcal_per_mol": -8.3, "b_at_equilibrium": ">99"}
{"tautomer_a": "C=CC(CC#N)OCC=CNC(=C)O", "tautomer_b": "C=CC(CC#N)OCC=CNC(C)=O", "delta_h_a_to_b_kcal_per_mol": -25.7, "delta_g_a_to_b_kcal_per_mol": -27.1, "b_at_equilibrium": ">99"}
{"tautomer_a": "C=CC(CC#N)OCCC=NC(=C)O", "tautomer_b": "C=CC(CC#N)OCC=CNC(C)=O", "delta_h_a_to_b_kcal_per_mol": -23.9, "delta_g_a_to_b_kcal_per_mol": -25.1, "b_at_equilibrium": ">99"}
{"tautomer_a": "C=CC(CC#N)OCC=CN=C(C)O", "tautomer_b": "C=CC(CC#N)OCC=CNC(C)=O", "delta_h_a_to_b_kcal_per_mol": -13.1, "delta_g_a_to_b_kcal_per_mol": -14.5, "b_at_equilibrium": ">99"}
{"tautomer_a": "C=CC(C=C(O)O)OCC=CBr", "tautomer_b": "C=CC(CC(=O)O)OCC=CBr", "delta_h_a_to_b_kcal_per_mol": -23.6, "delta_g_a_to_b_kcal_per_mol": -23.8, "b_at_equilibrium": ">99"}
{"tautomer_a": "C=CC(C=C(O)O)OCC=CC=C(O)O", "tautomer_b": "C=CC(CC(=O)O)OCC=CCC(=O)O", "delta_h_a_to_b_kcal_per_mol": -42.5, "delta_g_a_to_b_kcal_per_mol": -42.4, "b_at_equilibrium": ">99"}
{"tautomer_a": "C=CC(CC(=O)O)OCC=CC=C(O)O", "tautomer_b": "C=CC(CC(=O)O)OCC=CCC(=O)O", "delta_h_a_to_b_kcal_per_mol": -20.8, "delta_g_a_to_b_kcal_per_mol": -18.7, "b_at_equilibrium": ">99"}
{"tautomer_a": "C=CC(C=C(O)O)OCC=CCC(=O)O", "tautomer_b": "C=CC(CC(=O)O)OCC=CCC(=O)O", "delta_h_a_to_b_kcal_per_mol": -23.9, "delta_g_a_to_b_kcal_per_mol": -23.2, "b_at_equilibrium": ">99"}
{"tautomer_a": "C=CC(C=C(O)O)OCC=CCOC", "tautomer_b": "C=CC(CC(=O)O)OCC=CCOC", "delta_h_a_to_b_kcal_per_mol": -23.5, "delta_g_a_to_b_kcal_per_mol": -22.1, "b_at_equilibrium": ">99"}
{"tautomer_a": "C=CC(C=C(O)O)OCC=CSC", "tautomer_b": "C=CC(CC(=O)O)OCC=CSC", "delta_h_a_to_b_kcal_per_mol": -22.0, "delta_g_a_to_b_kcal_per_mol": -22.6, "b_at_equilibrium": ">99"}
{"tautomer_a": "C=CC(CC(=O)O)OCC=C=[N+]([O-])O", "tautomer_b": "C=CC(CC(=O)O)OCC=C[N+](=O)[O-]", "delta_h_a_to_b_kcal_per_mol": -40.3, "delta_g_a_to_b_kcal_per_mol": -40.3, "b_at_equilibrium": ">99"}
{"tautomer_a": "C=CC(C=C(O)O)OCC=C[N+](=O)[O-]", "tautomer_b": "C=CC(CC(=O)O)OCC=C[N+](=O)[O-]", "delta_h_a_to_b_kcal_per_mol": -24.1, "delta_g_a_to_b_kcal_per_mol": -24.1, "b_at_equilibrium": ">99"}
{"tautomer_a": "C=CC(C=C(O)O)OCC=C=[N+]([O-])O", "tautomer_b": "C=CC(CC(=O)O)OCC=C[N+](=O)[O-]", "delta_h_a_to_b_kcal_per_mol": -59.4, "delta_g_a_to_b_kcal_per_mol": -59.6, "b_at_equilibrium": ">99"}
{"tautomer_a": "C=CC(CC(=C)O)OCC=CBr", "tautomer_b": "C=CC(CC(C)=O)OCC=CBr", "delta_h_a_to_b_kcal_per_mol": -11.7, "delta_g_a_to_b_kcal_per_mol": -12.1, "b_at_equilibrium": ">99"}
{"tautomer_a": "C=CC(C=C(C)O)OCC=CBr", "tautomer_b": "C=CC(CC(C)=O)OCC=CBr", "delta_h_a_to_b_kcal_per_mol": -9.2, "delta_g_a_to_b_kcal_per_mol": -9.7, "b_at_equilibrium": ">99"}
{"tautomer_a": "C=CC(C=C(C)O)OCC=Cc1ccco1", "tautomer_b": "C=CC(CC(C)=O)OCC=Cc1ccco1", "delta_h_a_to_b_kcal_per_mol": -13.5, "delta_g_a_to_b_kcal_per_mol": -13.1, "b_at_equilibrium": ">99"}
{"tautomer_a": "C=CC(CC(=C)O)OCC=Cc1ccco1", "tautomer_b": "C=CC(CC(C)=O)OCC=Cc1ccco1", "delta_h_a_to_b_kcal_per_mol": -11.1, "delta_g_a_to_b_kcal_per_mol": -11.5, "b_at_equilibrium": ">99"}
{"tautomer_a": "C=CC(CCl)OCC=C=[N+]([O-])O", "tautomer_b": "C=CC(CCl)OCC=C[N+](=O)[O-]", "delta_h_a_to_b_kcal_per_mol": -38.8, "delta_g_a_to_b_kcal_per_mol": -39.0, "b_at_equilibrium": ">99"}
{"tautomer_a": "C=CC(CF)OCC=CC=C(O)O", "tautomer_b": "C=CC(CF)OCC=CCC(=O)O", "delta_h_a_to_b_kcal_per_mol": -18.5, "delta_g_a_to_b_kcal_per_mol": -18.8, "b_at_equilibrium": ">99"}
{"tautomer_a": "C=CC(CF)OCCC=S", "tautomer_b": "C=CC(CF)OCC=CS", "delta_h_a_to_b_kcal_per_mol": -1.3, "delta_g_a_to_b_kcal_per_mol": -1.3, "b_at_equilibrium": 90}
{"tautomer_a": "C=CC(OCC=CB(O)O)=[N+]([O-])O", "tautomer_b": "C=CC(OCC=CB(O)O)[N+](=O)[O-]", "delta_h_a_to_b_kcal_per_mol": -9.0, "delta_g_a_to_b_kcal_per_mol": -8.9, "b_at_equilibrium": ">99"}